**Calculated reaction enthalpies from bond strengths (isolated molecules, 298.15 K, bond dissociation enthalpies in kJ/mol, ±2 kJ/mol)**

COCCC=C=O + ClCl → O=C=CCCl + COCCl; broken C-C in COCCC=C=O 317, Cl-Cl in ClCl 242; formed C-Cl in O=C=CCCl 304, C-Cl in COCCl 349; ΔH 559 - 653 = -94 kJ/mol

CSC(C)=C=O + N → CC(N)=C=O + CS; broken C-S in CSC(C)=C=O 311, N-H in N 449; formed C-N in CC(N)=C=O 344, S-H in CS 360; ΔH 760 - 704 = 56 kJ/mol

C[Si](C)(C)CC=C=O + C → C[Si](C)(C)C + CC=C=O; broken Si-C in C[Si](C)(C)CC=C=O 331, C-H in C 438; formed Si-C in C[Si](C)(C)C 389, C-H in CC=C=O 377; ΔH 769 - 766 = 3 kJ/mol